Isomers, calculated (gas phase, 298.15 K)

**C5H5NO2 (±0.8 kJ/mol)**

isomer: enthalpy above the lowest of these (kJ/mol)
- N#C/C=C/CC(=O)O: 3.9
- N#C/C=C\CC(=O)O: 0.0

**C12H12ClFS (±3 kJ/mol)**

- C=C[C@H](S/C=C\CF)c1ccc(Cl)cc1: 20.1
- C=C[C@H](S/C=C\CCl)c1ccc(F)cc1: 12.1
- C=C[C@H](CCl)S/C=C/c1ccc(F)cc1: 0.0

**C3H6N2 (±1 kJ/mol)**

- NC[C@H]1C=N1: 146.2
- [C-]#[N+]CCN: 58.5
- C1CN=NC1: 56.5
- CNCC#N: 0.0

**C12H22N2O (±3 kJ/mol)**

- CNC#CO[C@H]1CCNC[C@H]1C(C)(C)C: 307.8
- C=CN1CC[C@](C)(C(C)C)[C@H](/C=N/O)C1: 234.5
- C1CN[C@H]2COCCN[C@]23CCC[C@H]3C1: 120.4
- C1CN[C@H]2CCN[C@H]3CCOC[C@H]3[C@@H]2C1: 100.3
- C1CN[C@H]2[C@H](C1)CCO[C@H]1CNCC[C@H]21: 69.2
- O=C(NC1CCCCCCC1)NC1CC1: 54.2
- O=C(N[C@H]1CCCNCC1)C1CCCC1: 3.9
- O=C(NC1CCCC1)[C@H]1CCCCNC1: 0.0

**C7H11ClO (±0.8 kJ/mol)**

- C=C[C@H](Cl)CC[C@H]1CO1: 1.6
- C=C[C@H](Cl)CC[C@@H]1CO1: 0.0

**C7H11ClO2 (±0.8 kJ/mol)**

- O=C1[C@@H](CCl)CC[C@H]1CO: 2.4
- O=C1[C@H](CO)CC[C@H]1CCl: 0.0

**C15H10F2N4O (±1.3 kJ/mol)**

- C#Cc1cc2n[nH]nc2c2cc(C/C=N\O)cc(C(F)F)c12: 1.7
- C#Cc1cc2n[nH]nc2c2cc(C/C=N/O)cc(C(F)F)c12: 0.0

**C19H25N3S (±4 kJ/mol)**

- CS[C@H]1[C@H](CCCc2ccccc2)[C@@H]1N(C)c1ccnnc1C: 188.9
- c1c[nH]c(CCC[C@H]2CC[C@@H]3NCSc4cccnc4[C@H]3C2)c1: 0.0